## Reaction enthalpies from bond strengths, computed (isolated molecules, 298.15 K, bond dissociation enthalpies in kJ/mol, ±2 kJ/mol)

CN(C)C1CCC(C#N)C1=O + chlorine (ClCl) → hydrogen chloride (Cl) + CN(CCl)C1CCC(C#N)C1=O
Broken: H-C in CN(C)C1CCC(C#N)C1=O 390, Cl-Cl in chlorine (ClCl) 242
Formed: H-Cl in hydrogen chloride (Cl) 431, C-Cl in CN(CCl)C1CCC(C#N)C1=O 344
ΔH = 632 - 775 = -143 kJ/mol

C=CC(O)CCF + water (O) → C=CC(O)(O)CCF + hydrogen ([H][H])
Broken: C-H in C=CC(O)CCF 332, O-H in water (O) 496
Formed: C-O in C=CC(O)(O)CCF 356, H-H in hydrogen ([H][H]) 435
ΔH = 828 - 791 = 37 kJ/mol